Heats of reaction (computed, isolated molecules, 298.15 K, machine-learned potential, ±1 kcal/mol):

| reaction | type | heat of reaction (kcal/mol) | ΔG (kcal/mol) |
| --- | --- | --- | --- |
| CC(C)(C)CC(=O)Nc1cccc(C(C)(C)C)c1 + methane (C) -> CC(C)(C)c1cccc(NC=O)c1 + CCC(C)(C)C | exchange of groups with methane | 9.2 | 6.1 |
| CC(C)(C)CC(=O)Nc1cccc(C(N)=O)c1 + nitric acid (O[N+](=O)[O-]) -> CC(C)(C)CC(=O)Nc1cc(C(N)=O)ccc1[N+](=O)[O-] + water (O) | nitration of the aromatic ring with nitric acid | -30.1 | -28.2 |
| CC(C)(C)CC(=O)Nc1cccc(C2CC2)c1 + chlorine (ClCl) -> CC(C)(C)CC(=O)Nc1ccc(Cl)c(C2CC2)c1 + hydrogen chloride (Cl) | chlorination of the aromatic ring | -28.8 | -28.2 |